Conformers, computed (gas phase, atoms numbered as in the SMILES, hydrogens last, ±0.004 eV)

C#C[C@@]1(Br)CC[C@@H](Br)CS[C@H](S)C1:

{"conformer": "1", "shape": "S10-C11-S12-H23 46°", "relative_energy_ev": 0.000}
{"conformer": "2", "shape": "S10-C11-S12-H23 -70°", "relative_energy_ev": 0.074}
{"conformer": "3", "shape": "S10-C11-S12-H23 -173°", "relative_energy_ev": 0.138}
{"conformer": "4", "shape": "S10-C11-S12-H23 50°", "relative_energy_ev": 0.164}
{"conformer": "5", "shape": "S10-C11-S12-H23 -57°", "relative_energy_ev": 0.177}

C#C[C@@]1(Br)CC[C@H](Br)CS[C@@H](S)C1:

{"conformer": "1", "shape": "S10-C11-S12-H23 -51°", "relative_energy_ev": 0.000}
{"conformer": "2", "shape": "S10-C11-S12-H23 169°", "relative_energy_ev": 0.052}
{"conformer": "3", "shape": "S10-C11-S12-H23 72°", "relative_energy_ev": 0.082}
{"conformer": "4", "shape": "S10-C11-S12-H23 -72°", "relative_energy_ev": 0.093}
{"conformer": "5", "shape": "S10-C11-S12-H23 -47°", "relative_energy_ev": 0.121}

C#C[C@@]1(Br)CC[C@H](Br)CS[C@H](S)C1:

{"conformer": "1", "shape": "S10-C11-S12-H23 -62°", "relative_energy_ev": 0.000}
{"conformer": "2", "shape": "S10-C11-S12-H23 54°", "relative_energy_ev": 0.043}
{"conformer": "3", "shape": "S10-C11-S12-H23 156°", "relative_energy_ev": 0.044}
{"conformer": "4", "shape": "S10-C11-S12-H23 49°", "relative_energy_ev": 0.062}
{"conformer": "5", "shape": "S10-C11-S12-H23 50°", "relative_energy_ev": 0.062}